Calculated bonds broken and formed (gas phase, 298.15 K, bond dissociation enthalpies in kJ/mol, from a machine-learned potential, ±2 kJ/mol)

CC(=O)OC1CCN(S(C)(=O)=O)CC1 + ClCl (chlorine) → Cl (hydrogen chloride) + CS(=O)(=O)N1CCC(OC(=O)CCl)CC1
Broken: H-C in CC(=O)OC1CCN(S(C)(=O)=O)CC1 412.8, Cl-Cl in ClCl (chlorine) 242.0
Formed: H-Cl in Cl (hydrogen chloride) 431.1, C-Cl in CS(=O)(=O)N1CCC(OC(=O)CCl)CC1 319.2
ΔH = 654.8 - 750.3 = -95.5 kJ/mol

C=CC=CCOC=C + Br (hydrogen bromide) → C=CBr + C=CC=CCO
Broken: C-O in C=CC=CCOC=C 423.1, Br-H in Br (hydrogen bromide) 364.7
Formed: C-Br in C=CBr 333.9, O-H in C=CC=CCO 442.5
ΔH = 787.8 - 776.4 = 11.4 kJ/mol